Bond strengths of O=CCCCCCCO (calculated, gas phase, 298.15 K, machine-learned potential, ±0.5 kcal/mol)

bond: radicals formed | bond dissociation enthalpy (kcal/mol)
C-C: [CH2]C=O + [CH2]CCCCO | 83.4
C-C: [CH]=O + [CH2]CCCCCO | 84.5
C-C: [CH2]CCCCC=O + [CH2]O | 87.0
C-C: [CH2]CC=O + [CH2]CCCO | 89.7
C-C: [CH2]CCC=O + [CH2]CCO | 89.7
C-C: [CH2]CCCC=O + [CH2]CO | 90.0
C-H: O=[C]CCCCCCO + [H] | 90.1
C-H: O=C[CH]CCCCCO + [H] | 90.4
C-O: [CH2]CCCCCC=O + [OH] | 94.7
C-H: O=CCCCCC[CH]O + [H] | 95.8
C-H: O=CCCCC[CH]CO + [H] | 97.6
C-H: O=CCC[CH]CCCO + [H] | 97.7
C-H: O=CCCC[CH]CCO + [H] | 98.0
C-H: O=CC[CH]CCCCO + [H] | 98.2
O-H: [O]CCCCCCC=O + [H] | 105.4